Bond lengths and angles of C=C/C=C(/CF)C(=O)CC(=O)O, computed (gas phase, atoms numbered as in the SMILES, hydrogens last)

bond: length (Å)
C1=C2: 1.340
C2-C3: 1.450
C3=C4: 1.350
C4-C5: 1.494
C5-F6: 1.399
C4-C7: 1.488
C7=O8: 1.214
C7-C9: 1.523
C9-C10: 1.505
C10=O11: 1.204
C10-O12: 1.344

angle: value (degrees)
C1-C2-C3: 120.6
C2-C3-C4: 128.6
C3-C4-C5: 119.1
C3-C4-C7: 122.8
C5-C4-C7: 118.1
C4-C5-F6: 110.1
C4-C7-O8: 122.8
C4-C7-C9: 118.6
O8-C7-C9: 118.6
C7-C9-C10: 111.7
C9-C10-O11: 125.5
C9-C10-O12: 111.6
O11-C10-O12: 122.9